**Conformers, computed (gas phase, atoms numbered as in the SMILES, hydrogens last, ±0.1 kcal/mol)**

O=C(N[C@H]1CS[C@H]2SCCC[C@@H](Br)[C@H]21)c1nnc[nH]1:

conformer: shape | energy above the lowest (kcal/mol)
- 1: O1-C2-N3-C4 -5°; C2-N3-C4-C5 84°; O1-C2-C15-N16 178° | 0.00
- 2: O1-C2-N3-C4 -1°; C2-N3-C4-C5 135°; O1-C2-C15-N16 177° | 0.19
- 3: O1-C2-N3-C4 -6°; C2-N3-C4-C5 150°; O1-C2-C15-N16 -179° | 0.46
- 4: O1-C2-N3-C4 -3°; C2-N3-C4-C5 71°; O1-C2-C15-N16 -179° | 0.70
- 5: O1-C2-N3-C4 -1°; C2-N3-C4-C5 154°; O1-C2-C15-N16 178° | 2.86

O=C(N[C@H]1CS[C@H]2SCCC[C@@H](Br)[C@@H]21)c1nnc[nH]1:

- 1: O1-C2-N3-C4 -6°; C2-N3-C4-C5 142°; O1-C2-C15-N16 -180° | 0.00
- 2: O1-C2-N3-C4 0°; C2-N3-C4-C5 80°; O1-C2-C15-N16 -180° | 2.38
- 3: O1-C2-N3-C4 0°; C2-N3-C4-C5 107°; O1-C2-C15-N16 -178° | 2.48
- 4: O1-C2-N3-C4 -1°; C2-N3-C4-C5 83°; O1-C2-C15-N16 -179° | 2.91
- 5: O1-C2-N3-C4 5°; C2-N3-C4-C5 -63°; O1-C2-C15-N16 179° | 3.34

O=C(N[C@H]1CS[C@@H]2SCCC[C@H](Br)[C@H]21)c1nnc[nH]1:

- 1: O1-C2-N3-C4 3°; C2-N3-C4-C5 124°; O1-C2-C15-N16 179° | 0.00
- 2: O1-C2-N3-C4 1°; C2-N3-C4-C5 113°; O1-C2-C15-N16 179° | 0.68
- 3: O1-C2-N3-C4 4°; C2-N3-C4-C5 136°; O1-C2-C15-N16 178° | 1.54

O=C(N[C@H]1CSC[C@H]1C(F)(F)F)[C@@H]1CCCOCC1:

- 1: O1-C2-N3-C4 2°; C2-N3-C4-C5 134°; C7-C8-C9-F10 -61°; O1-C2-C13-C14 72° | 0.00
- 2: O1-C2-N3-C4 -6°; C2-N3-C4-C5 160°; C7-C8-C9-F10 -49°; O1-C2-C13-C14 61° | 1.03
- 3: O1-C2-N3-C4 3°; C2-N3-C4-C5 135°; C7-C8-C9-F10 59°; O1-C2-C13-C14 -151° | 1.43
- 4: O1-C2-N3-C4 5°; C2-N3-C4-C5 72°; C7-C8-C9-F10 176°; O1-C2-C13-C14 26° | 1.48
- 5: O1-C2-N3-C4 1°; C2-N3-C4-C5 168°; C7-C8-C9-F10 74°; O1-C2-C13-C14 -120°; hydrogen bond N3-H···O17 1.97 Å | 1.74

O=C(N[C@H]1CSC[C@@H]1C(F)(F)F)[C@H]1CCCOCC1:

- 1: O1-C2-N3-C4 4°; C2-N3-C4-C5 -66°; C7-C8-C9-F10 53°; O1-C2-C13-C14 -68° | 0.00
- 2: O1-C2-N3-C4 -5°; C2-N3-C4-C5 73°; C7-C8-C9-F10 -69°; O1-C2-C13-C14 -66° | 0.54
- 3: O1-C2-N3-C4 4°; C2-N3-C4-C5 -66°; C7-C8-C9-F10 -68°; O1-C2-C13-C14 -55° | 0.81
- 4: O1-C2-N3-C4 -5°; C2-N3-C4-C5 74°; C7-C8-C9-F10 53°; O1-C2-C13-C14 154° | 0.99
- 5: O1-C2-N3-C4 -3°; C2-N3-C4-C5 76°; C7-C8-C9-F10 52°; O1-C2-C13-C14 125°; hydrogen bond N3-H···O17 1.98 Å | 1.31

O=C(N[C@H]1CSC[C@@H]1C(F)(F)F)[C@@H]1CCCOCC1:

- 1: O1-C2-N3-C4 -8°; C2-N3-C4-C5 174°; C7-C8-C9-F10 -53°; O1-C2-C13-C14 91° | 0.00
- 2: O1-C2-N3-C4 6°; C2-N3-C4-C5 -67°; C7-C8-C9-F10 52°; O1-C2-C13-C14 60° | 0.92
- 3: O1-C2-N3-C4 -5°; C2-N3-C4-C5 170°; C7-C8-C9-F10 -53°; O1-C2-C13-C14 -121° | 1.29
- 4: O1-C2-N3-C4 -6°; C2-N3-C4-C5 75°; C7-C8-C9-F10 52°; O1-C2-C13-C14 68° | 1.37
- 5: O1-C2-N3-C4 6°; C2-N3-C4-C5 74°; C7-C8-C9-F10 -69°; O1-C2-C13-C14 -116°; hydrogen bond N3-H···O17 1.98 Å | 2.17